Conformers, calculated (gas phase, atoms numbered as in the SMILES, hydrogens last, machine-learned potential, ±0.4 kJ/mol)

O=C(O)/C=C\C1CC1:

conformer,shape,ΔE (kJ/mol)
1,O1-C2-O3-H9 0°; O1-C2-C4-C5 0°; C4-C5-C6-C7 147°,0.00
2,O1-C2-O3-H9 0°; O1-C2-C4-C5 179°; C4-C5-C6-C7 146°,6.00
3,O1-C2-O3-H9 0°; O1-C2-C4-C5 0°; C4-C5-C6-C7 37°,18.13
4,O1-C2-O3-H9 -174°; O1-C2-C4-C5 -143°; C4-C5-C6-C7 161°,28.45
5,O1-C2-O3-H9 -175°; O1-C2-C4-C5 -152°; C4-C5-C6-C7 -111°,29.27

O=C(O)/C=C/[C@H]1C[C@H]1Cc1ccccc1:

conformer,shape,ΔE (kJ/mol)
1,O1-C2-O3-H16 0°; O1-C2-C4-C5 -4°; C4-C5-C6-C7 150°; C7-C8-C9-C10 151°; C8-C9-C10-C11 -104°,0.00
2,O1-C2-O3-H16 0°; O1-C2-C4-C5 1°; C4-C5-C6-C7 147°; C7-C8-C9-C10 164°; C8-C9-C10-C11 -60°,2.75
3,O1-C2-O3-H16 -1°; O1-C2-C4-C5 178°; C4-C5-C6-C7 149°; C7-C8-C9-C10 151°; C8-C9-C10-C11 -106°,2.77
4,O1-C2-O3-H16 0°; O1-C2-C4-C5 4°; C4-C5-C6-C7 11°; C7-C8-C9-C10 155°; C8-C9-C10-C11 -101°,4.41

O=C(O)/C=C/[C@H]1C[C@@H]1Cc1ccccc1:

conformer,shape,ΔE (kJ/mol)
1,O1-C2-O3-H16 0°; O1-C2-C4-C5 1°; C4-C5-C6-C7 147°; C7-C8-C9-C10 88°; C8-C9-C10-C11 91°,0.00
2,O1-C2-O3-H16 0°; O1-C2-C4-C5 0°; C4-C5-C6-C7 -27°; C7-C8-C9-C10 -34°; C8-C9-C10-C11 -91°,5.18
3,O1-C2-O3-H16 0°; O1-C2-C4-C5 -1°; C4-C5-C6-C7 -32°; C7-C8-C9-C10 -155°; C8-C9-C10-C11 92°,6.05
4,O1-C2-O3-H16 0°; O1-C2-C4-C5 -1°; C4-C5-C6-C7 -21°; C7-C8-C9-C10 -151°; C8-C9-C10-C11 -75°,6.06
5,O1-C2-O3-H16 0°; O1-C2-C4-C5 0°; C4-C5-C6-C7 -30°; C7-C8-C9-C10 82°; C8-C9-C10-C11 83°,6.28

O=C(O)/C=C\[C@H]1C[C@H]1Cc1ccccc1:

conformer,shape,ΔE (kJ/mol)
1,O1-C2-O3-H16 0°; O1-C2-C4-C5 8°; C4-C5-C6-C7 166°; C7-C8-C9-C10 155°; C8-C9-C10-C11 -18°,0.00
2,O1-C2-O3-H16 0°; O1-C2-C4-C5 7°; C4-C5-C6-C7 166°; C7-C8-C9-C10 151°; C8-C9-C10-C11 171°,0.11
3,O1-C2-O3-H16 -3°; O1-C2-C4-C5 172°; C4-C5-C6-C7 -168°; C7-C8-C9-C10 156°; C8-C9-C10-C11 65°,9.78